# Calculated conformers of NC(=O)c1cnc(CO)nc1 (gas phase, atoms numbered as in the SMILES, hydrogens last, machine-learned potential, ±0.1 kcal/mol)

conformer,shape,relative energy (kcal/mol)
1,H12-N1-C2-O3 8°; N1-C2-C4-C5 165°; N6-C7-C8-O9 -1°; C7-C8-O9-H17 2°; hydrogen bond O9-H···N6 2.03 Å,0.00
2,H12-N1-C2-O3 -9°; N1-C2-C4-C5 -162°; N6-C7-C8-O9 94°; C7-C8-O9-H17 -180°,4.98